## Conformers, calculated (isolated molecules, atoms numbered as in the SMILES, hydrogens last, from a machine-learned potential, ±0.4 kJ/mol)

### CO[C@H](O)Cl

| conformer | shape | energy above the lowest (kJ/mol) |
| --- | --- | --- |
| 1 | C1-O2-C3-O4 -172°; O2-C3-O4-H10 -50° | 0.00 |
| 2 | C1-O2-C3-O4 53°; O2-C3-O4-H10 -95° | 5.72 |
| 3 | C1-O2-C3-O4 -70°; O2-C3-O4-H10 -60° | 8.00 |
| 4 | C1-O2-C3-O4 58°; O2-C3-O4-H10 65° | 11.13 |
| 5 | C1-O2-C3-O4 -67°; O2-C3-O4-H10 -180° | 17.72 |

### CS(=O)(=O)c1ccc(-c2cccs2)o1

| conformer | shape | energy above the lowest (kJ/mol) |
| --- | --- | --- |
| 1 | C1-S2-C5-C6 -110°; C7-C8-C9-C10 -175° | 0.00 |
| 2 | C1-S2-C5-C6 113°; C7-C8-C9-C10 -7° | 1.57 |
| 3 | C1-S2-C5-C6 -112°; C7-C8-C9-C10 14° | 1.81 |

### NC(=O)CC(=O)OC(=O)Cc1ccncc1

| conformer | shape | energy above the lowest (kJ/mol) |
| --- | --- | --- |
| 1 | H17-N1-C2-O3 8°; N1-C2-C4-C5 118°; C2-C4-C5-O6 135°; C4-C5-O7-C8 -52°; C5-O7-C8-O9 -9° | 0.00 |
| 2 | H17-N1-C2-O3 1°; N1-C2-C4-C5 -142°; C2-C4-C5-O6 122°; C4-C5-O7-C8 -26°; C5-O7-C8-O9 -30° | 1.48 |
| 3 | H17-N1-C2-O3 6°; N1-C2-C4-C5 28°; C2-C4-C5-O6 -29°; C4-C5-O7-C8 163°; C5-O7-C8-O9 135°; hydrogen bond N1-H···O6 2.02 Å | 1.90 |
| 4 | H17-N1-C2-O3 7°; N1-C2-C4-C5 162°; C2-C4-C5-O6 140°; C4-C5-O7-C8 -21°; C5-O7-C8-O9 -29° | 2.60 |
| 5 | H17-N1-C2-O3 160°; N1-C2-C4-C5 144°; C2-C4-C5-O6 141°; C4-C5-O7-C8 -33°; C5-O7-C8-O9 -20° | 4.83 |

### N#COB(O)c1ccon1

| conformer | shape | energy above the lowest (kJ/mol) |
| --- | --- | --- |
| 1 | C2-O3-B4-O5 180°; O3-B4-O5-H11 180°; O3-B4-C6-C7 0° | 0.00 |
| 2 | C2-O3-B4-O5 0°; O3-B4-O5-H11 180°; O3-B4-C6-C7 1° | 0.87 |
| 3 | C2-O3-B4-O5 0°; O3-B4-O5-H11 0°; O3-B4-C6-C7 -179° | 8.56 |
| 4 | C2-O3-B4-O5 -179°; O3-B4-O5-H11 0°; O3-B4-C6-C7 -178° | 17.36 |

### COC(=O)c1cc2ccc(OC(C)=O)cc2o1

| conformer | shape | energy above the lowest (kJ/mol) |
| --- | --- | --- |
| 1 | C1-O2-C3-O4 0°; O2-C3-C5-C6 180°; C9-C10-O11-C12 -74°; C10-O11-C12-C13 180° | 0.00 |
| 2 | C1-O2-C3-O4 0°; O2-C3-C5-C6 179°; C9-C10-O11-C12 64°; C10-O11-C12-C13 178° | 0.05 |
| 3 | C1-O2-C3-O4 0°; O2-C3-C5-C6 -179°; C9-C10-O11-C12 -120°; C10-O11-C12-C13 -180° | 0.16 |
| 4 | C1-O2-C3-O4 0°; O2-C3-C5-C6 -1°; C9-C10-O11-C12 69°; C10-O11-C12-C13 -180° | 0.48 |
| 5 | C1-O2-C3-O4 0°; O2-C3-C5-C6 0°; C9-C10-O11-C12 93°; C10-O11-C12-C13 -180° | 1.12 |

### CCc1ncc2c(S(C)(=O)=O)ccc(NO)c2n1

| conformer | shape | energy above the lowest (kJ/mol) |
| --- | --- | --- |
| 1 | C1-C2-C3-N4 -73°; C6-C7-S8-C9 -75°; C13-C14-N15-O16 -28°; C14-N15-O16-H31 122° | 0.00 |
| 2 | C1-C2-C3-N4 69°; C6-C7-S8-C9 -74°; C13-C14-N15-O16 -29°; C14-N15-O16-H31 123° | 0.15 |
| 3 | C1-C2-C3-N4 70°; C6-C7-S8-C9 -75°; C13-C14-N15-O16 29°; C14-N15-O16-H31 -123° | 0.36 |
| 4 | C1-C2-C3-N4 -179°; C6-C7-S8-C9 -74°; C13-C14-N15-O16 29°; C14-N15-O16-H31 -124° | 0.56 |
| 5 | C1-C2-C3-N4 72°; C6-C7-S8-C9 -73°; C13-C14-N15-O16 23°; C14-N15-O16-H31 60° | 9.75 |